Reaction enthalpies from bond strengths (calculated, isolated molecules, 298.15 K, bond dissociation enthalpies in kJ/mol, ±2 kJ/mol)

CC1CC(O)CC(Cl)C1 + chlorine (ClCl) -> OC1CC(Cl)CC(Cl)C1 + chloromethane (CCl): ΔH -89.3 kJ/mol
  broken: C-C in CC1CC(O)CC(Cl)C1 374.4, Cl-Cl in chlorine (ClCl) 242.0
  formed: C-Cl in OC1CC(Cl)CC(Cl)C1 356.0, C-Cl in chloromethane (CCl) 349.7

CC1CC1SCO + chlorine (ClCl) -> OCSC1CC1CCl + hydrogen chloride (Cl): ΔH -119.8 kJ/mol
  broken: C-H in CC1CC1SCO 413.6, Cl-Cl in chlorine (ClCl) 242.0
  formed: C-Cl in OCSC1CC1CCl 344.3, H-Cl in hydrogen chloride (Cl) 431.1